**Isomers (calculated, isolated molecules, 298.15 K, machine-learned potential, ±1.1 kJ/mol)**

**C7H15NO**

isomer,enthalpy above the lowest of these (kJ/mol)
C/C=C\N(C)CCOC,18
C/C=C/N(C)CCOC,0

**C12H13F3O2**

isomer,enthalpy above the lowest of these (kJ/mol)
C=C[C@H](C[C@@H](C=C)c1ccco1)OC(F)(F)F,2
C=C[C@@H](C[C@@H](C=C)OC(F)(F)F)c1ccco1,0

**C6H3F6NO4**

isomer,enthalpy above the lowest of these (kJ/mol)
O=C1NC(=O)[C@@H](OC(F)(F)F)[C@H]1OC(F)(F)F,11
O=C1NC(=O)[C@H](OC(F)(F)F)[C@H]1OC(F)(F)F,0